**Acidities of CC(O)=CCC#N (computed, gas phase, 298.15 K, from a machine-learned potential, ±0.4 kcal/mol)**

ion formed,atom,deprotonation enthalpy (kcal/mol)
CC([O-])=CCC#N,O,342.4
CC(O)=C[CH-]C#N,C,357.2